## Bond lengths and angles of COC/C(O)=C\c1cccs1, calculated (gas phase, atoms numbered as in the SMILES, hydrogens last)

bond: length (Å)
C1-O2: 1.419
O2-C3: 1.418
C3-C4: 1.505
C4-O5: 1.360
C4=C6: 1.340
C6-C7: 1.456
C7:C8: 1.374
C8:C9: 1.421
C9:C10: 1.365
C10:S11: 1.711
S11:C7: 1.727

angle: value (degrees)
C1-O2-C3: 111.6
O2-C3-C4: 110.0
C3-C4-O5: 113.6
C3-C4-C6: 126.8
O5-C4-C6: 119.6
C4-C6-C7: 124.8
C6-C7-C8: 130.4
C6-C7-S11: 119.5
C8-C7-S11: 110.1
C7-C8-C9: 113.3
C8-C9-C10: 112.5
C9-C10-S11: 111.5
C10-S11-C7: 92.6